**Calculated tautomers (gas phase, 298.15 K, machine-learned potential, ±0.5 kcal/mol)**

{"tautomer_a": "C=CC(N=CCC)c1cccs1", "tautomer_b": "C=CC(NC=CC)c1cccs1", "delta_h_a_to_b_kcal_per_mol": 3.8, "delta_g_a_to_b_kcal_per_mol": 4.1}
{"tautomer_a": "CC(C)C(C)C=C(O)O", "tautomer_b": "CC(C)C(C)CC(=O)O", "delta_h_a_to_b_kcal_per_mol": -25.1, "delta_g_a_to_b_kcal_per_mol": -25.0}